**Calculated vibrations (isolated molecules, harmonic)**

**O/N=C/[C@@H]1C[C@H]2CCC[C@H]2O1, C8H13NO2**

Frequencies (harmonic, cm-1): 54, 71, 126, 191, 199, 264, 335, 360, 407, 421, 484, 567, 573, 608, 760, 778, 814, 838, 880, 896, 920, 932, 957, 960, 971, 988, 1013, 1047, 1069, 1084, 1105, 1139, 1161, 1204, 1223, 1249, 1273, 1284, 1308, 1320, 1323, 1337, 1347, 1354, 1366, 1380, 1385, 1438, 1480, 1487, 1497, 1510, 1701, 3037, 3042, 3050, 3053, 3059, 3076, 3093, 3098, 3109, 3118, 3125, 3138, 3844
Zero-point energy: 130.5 kcal/mol
Entropy at 298.15 K (vibrations below 60 cm^-1 counted as 60): 409.0 J/(mol K)
Rotational constants (GHz): 2.571, 0.668, 0.634

**O/N=C/[C@@H]1C[C@@H]2CCCC[C@]23CCC[C@@H](O)[C@H]3S1, C14H23NO2S**

Frequencies (harmonic, cm-1): 32, 71, 110, 118, 145, 160, 180, 198, 222, 232, 260, 271, 293, 302, 324, 350, 363, 383, 397, 403, 428, 455, 465, 488, 505, 540, 559, 597, 645, 673, 712, 746, 772, 820, 835, 858, 868, 875, 912, 924, 933, 949, 956, 971, 981, 992, 1009, 1020, 1032, 1085, 1090, 1097, 1097, 1102, 1115, 1138, 1154, 1167, 1183, 1194, 1202, 1245, 1248, 1266, 1276, 1279, 1290, 1297, 1302, 1310, 1322, 1341, 1350, 1364, 1369, 1372, 1377, 1378, 1389, 1390, 1394, 1398, 1432, 1437, 1438, 1480, 1486, 1492, 1497, 1509, 1511, 1518, 1526, 1689, 2992, 3003, 3010, 3014, 3018, 3025, 3031, 3034, 3037, 3048, 3048, 3066, 3066, 3072, 3079, 3085, 3096, 3106, 3107, 3129, 3135, 3824, 3844
Zero-point energy: 227.0 kcal/mol
Entropy at 298.15 K (vibrations below 60 cm^-1 counted as 60): 532.3 J/(mol K)
Rotational constants (GHz): 0.520, 0.325, 0.262

**O/N=C\[C@@H]1C[C@@H]2CCCC[C@@]23CCC[C@@H](O)[C@H]3S1, C14H23NO2S**

Frequencies (harmonic, cm-1): 32, 44, 90, 116, 141, 161, 177, 202, 222, 240, 268, 279, 306, 324, 328, 351, 375, 382, 398, 404, 438, 449, 479, 501, 532, 538, 576, 595, 617, 656, 707, 766, 799, 809, 849, 861, 875, 882, 900, 915, 920, 931, 940, 960, 986, 1011, 1013, 1032, 1053, 1076, 1079, 1096, 1107, 1110, 1117, 1137, 1146, 1164, 1178, 1207, 1219, 1229, 1243, 1248, 1275, 1283, 1292, 1302, 1308, 1315, 1326, 1328, 1333, 1351, 1353, 1370, 1380, 1383, 1384, 1388, 1397, 1403, 1409, 1415, 1442, 1480, 1484, 1493, 1495, 1501, 1506, 1507, 1512, 1698, 3010, 3016, 3020, 3022, 3023, 3028, 3029, 3032, 3036, 3043, 3049, 3067, 3075, 3076, 3078, 3082, 3083, 3084, 3096, 3097, 3174, 3764, 3847
Zero-point energy: 226.9 kcal/mol
Entropy at 298.15 K (vibrations below 60 cm^-1 counted as 60): 533.8 J/(mol K)
Rotational constants (GHz): 0.494, 0.342, 0.235

**O/N=C\[C@@H]1C[C@H]2CCCC[C@@]23CCC[C@@H](O)[C@@H]3S1, C14H23NO2S**

Frequencies (harmonic, cm-1): 38, 50, 98, 106, 140, 156, 175, 203, 236, 242, 271, 296, 316, 341, 353, 356, 383, 392, 400, 433, 443, 456, 469, 496, 513, 535, 576, 606, 613, 659, 719, 775, 814, 821, 854, 861, 863, 882, 892, 904, 925, 932, 939, 952, 974, 997, 1006, 1037, 1059, 1082, 1086, 1094, 1107, 1111, 1123, 1129, 1155, 1170, 1174, 1198, 1212, 1232, 1238, 1256, 1268, 1289, 1292, 1297, 1307, 1318, 1321, 1330, 1345, 1354, 1356, 1366, 1371, 1378, 1382, 1386, 1389, 1393, 1408, 1427, 1439, 1485, 1490, 1494, 1500, 1506, 1511, 1516, 1524, 1696, 2986, 3010, 3019, 3020, 3026, 3030, 3034, 3036, 3038, 3044, 3049, 3070, 3075, 3080, 3083, 3089, 3093, 3096, 3099, 3107, 3178, 3777, 3842
Zero-point energy: 227.2 kcal/mol
Entropy at 298.15 K (vibrations below 60 cm^-1 counted as 60): 531.4 J/(mol K)
Rotational constants (GHz): 0.519, 0.321, 0.235

**O/N=C/[C@@H]1C[C@@H]2CCN[C@H]21, C7H12N2O**

Frequencies (harmonic, cm-1): 59, 113, 127, 150, 252, 308, 330, 386, 394, 472, 493, 600, 622, 712, 797, 816, 855, 890, 911, 928, 947, 969, 999, 1008, 1056, 1069, 1104, 1132, 1151, 1172, 1196, 1200, 1226, 1234, 1263, 1282, 1294, 1312, 1343, 1368, 1411, 1432, 1438, 1454, 1501, 1504, 1524, 1697, 2950, 3022, 3050, 3062, 3074, 3089, 3091, 3111, 3120, 3154, 3540, 3848
Zero-point energy: 119.5 kcal/mol
Entropy at 298.15 K (vibrations below 60 cm^-1 counted as 60): 397.2 J/(mol K)
Rotational constants (GHz): 3.483, 0.675, 0.618

**O/N=C/[C@@H]1C[C@H]2CCN[C@H]21, C7H12N2O**

Frequencies (harmonic, cm-1): 48, 80, 154, 199, 220, 333, 355, 390, 402, 437, 591, 640, 652, 779, 812, 829, 857, 873, 910, 935, 939, 962, 970, 988, 1018, 1060, 1089, 1123, 1130, 1156, 1185, 1200, 1213, 1243, 1264, 1270, 1287, 1312, 1331, 1348, 1368, 1386, 1442, 1456, 1488, 1493, 1514, 1699, 3042, 3046, 3060, 3070, 3096, 3100, 3107, 3109, 3120, 3143, 3512, 3846
Zero-point energy: 119.6 kcal/mol
Entropy at 298.15 K (vibrations below 60 cm^-1 counted as 60): 394.4 J/(mol K)
Rotational constants (GHz): 3.722, 0.714, 0.655